## Reaction energies (computed, isolated molecules, 298.15 K, ±2 kJ/mol)

reaction: type | ΔH (kJ/mol)
- CC=NCCN + ClCl ⇌ CC=NCC(N)Cl + Cl: chlorination of a saturated carbon | -152
- CC=NCCN + [H][H] ⇌ CCNCCN: hydrogenation of the C=N bond | -80
- CC=NCCN + C ⇌ C=NCCN + CC: exchange of groups with methane | 36
- CC=NCCN + ClCl ⇌ CC=NC(Cl)CN + Cl: chlorination of a saturated carbon | -139
- CC=NCN + ClCl ⇌ NCN=CCCl + Cl: chlorination of a saturated carbon | -110
- CC=NCN + C ⇌ C=NCN + CC: exchange of groups with methane | 36
- CC=NCN + [H][H] ⇌ CCNCN: hydrogenation of the C=N bond | -81
- CC=NCN + ClCl ⇌ CC=NC(N)Cl + Cl: chlorination of a saturated carbon | -143
- CC=NCNC(C)=O + ClCl ⇌ CC(=O)NCN=CCCl + Cl: chlorination of a saturated carbon | -109
- CC=NCNC(C)=O + ClCl ⇌ CC=NC(Cl)NC(C)=O + Cl: chlorination of a saturated carbon | -125
- CC=NCNC(C)=O + C ⇌ CC + CC=NCNC=O: exchange of groups with methane | 38
- CC=NCNC(C)=O + [H][H] ⇌ CCNCNC(C)=O: hydrogenation of the C=N bond | -83
- CC=NCNC(C)=O + C ⇌ C=NCNC(C)=O + CC: exchange of groups with methane | 37
- CC=NCNC(C)=O + O ⇌ CC(=O)O + CC=NCN: hydrolysis of the C(=O)-N bond | 20
- CC=NCO ⇌ CC=NC=O + [H][H]: loss of hydrogen from the alcohol | 59
- CC=NCO + [H][H] ⇌ CCNCO: hydrogenation of the C=N bond | -91
- CC=NCO + C ⇌ C=NCO + CC: exchange of groups with methane | 37
- CC=NCO + ClCl ⇌ CC=NC(O)Cl + Cl: chlorination of a saturated carbon | -144
- CC=NCO + ClCl ⇌ OCN=CCCl + Cl: chlorination of a saturated carbon | -112
- CC=NCS(C)(=O)=O + C ⇌ C=NCS(C)(=O)=O + CC: exchange of groups with methane | 40
- CC=NCS(C)(=O)=O + [H][H] ⇌ CCNCS(C)(=O)=O: hydrogenation of the C=N bond | -85
- CC=NCS(C)(=O)=O + ClCl ⇌ CC=NC(Cl)S(C)(=O)=O + Cl: chlorination of a saturated carbon | -109
- CC=NCS(C)(=O)=O + ClCl ⇌ CC=NCS(=O)(=O)CCl + Cl: chlorination of a saturated carbon | -96
- CC=NCSC + [H][H] ⇌ CCNCSC: hydrogenation of the C=N bond | -88
- CC=NCSC + ClCl ⇌ CSCN=CCCl + Cl: chlorination of a saturated carbon | -112
- CC=NCSC + OO ⇌ CC=NCS(C)=O + O: oxidation of the sulfur atom with hydrogen peroxide | -224
- CC=NCSC + ClCl ⇌ CC=NC(Cl)SC + Cl: chlorination of a saturated carbon | -127
- CC=NCSC + C ⇌ C=NCSC + CC: exchange of groups with methane | 37
- CC=NC[N+](=O)[O-] + [H][H] ⇌ CCNC[N+](=O)[O-]: hydrogenation of the C=N bond | -109
- CC=NC[N+](=O)[O-] + ClCl ⇌ CC=NC(Cl)[N+](=O)[O-] + Cl: chlorination of a saturated carbon | -114
- CC=NC[N+](=O)[O-] + ClCl ⇌ O=[N+]([O-])CN=CCCl + Cl: chlorination of a saturated carbon | -104
- CC=NC[N+](=O)[O-] + 3 [H][H] ⇌ CC=NCN + 2 O: reduction of the nitro group with hydrogen | -451
- CC=NC[N+](=O)[O-] + C ⇌ C=NC[N+](=O)[O-] + CC: exchange of groups with methane | 41
- CCC=NCC#N + ClCl ⇌ CCC=NC(Cl)C#N + Cl: chlorination of a saturated carbon | -102
- CCC=NCC#N + C ⇌ CC#N + CCC=NC: exchange of groups with methane | -1
- CCC=NCC#N + [H][H] ⇌ CCCNCC#N: hydrogenation of the C=N bond | -91
- CCC=NCC#N + C ⇌ CC + CC=NCC#N: exchange of groups with methane | 11
- CCC=NCC#N + O ⇌ CCC=NCC(N)=O: addition of water to the C≡N bond | -93
- CCC=NCC#N + ClCl ⇌ N#CCN=CCCCl + Cl: chlorination of a saturated carbon | -116
- CCC=NCCC + ClCl ⇌ CCCN=CCCCl + Cl: chlorination of a saturated carbon | -118
- CCC=NCCC + ClCl ⇌ CCCN=CC(C)Cl + Cl: chlorination of a saturated carbon | -124
- CCC=NCCC + [H][H] ⇌ CCCNCCC: hydrogenation of the C=N bond | -78
- CCC=NCCC + C ⇌ C=NCCC + CCC: exchange of groups with methane | 36
- CCC=NCCN + ClCl ⇌ CCC=NCC(N)Cl + Cl: chlorination of a saturated carbon | -151
- CCC=NCCN + [H][H] ⇌ CCCNCCN: hydrogenation of the C=N bond | -78
- CCC=NCCN + ClCl ⇌ NCCN=CCCCl + Cl: chlorination of a saturated carbon | -118
- CCC=NCCN + C ⇌ CCC=NCC + CN: exchange of groups with methane | 23
- CCC=NCCN + C ⇌ CC + CC=NCCN: exchange of groups with methane | 11
- CCC=NCCO + ClCl ⇌ OCCN=CCCCl + Cl: chlorination of a saturated carbon | -118
- CCC=NCCO + C ⇌ CCC=NCC + CO: exchange of groups with methane | 30
- CCC=NCCO + [H][H] ⇌ CCCNCCO: hydrogenation of the C=N bond | -82
- CCC=NCCO + ClCl ⇌ CCC=NC(Cl)CO + Cl: chlorination of a saturated carbon | -127
- CCC=NCCO + C ⇌ CC + CC=NCCO: exchange of groups with methane | 11
- CCC=NCCO ⇌ C=CN=CCC + O: loss of water | 28
- CCC=NCCO ⇌ CCC=NCC=O + [H][H]: loss of hydrogen from the alcohol | 83
- CCC=NCSC + C ⇌ C=NCSC + CCC: exchange of groups with methane | 37
- CCC=NCSC + ClCl ⇌ CSCN=CC(C)Cl + Cl: chlorination of a saturated carbon | -124
- CCC=NCSC + ClCl ⇌ CCC=NC(Cl)SC + Cl: chlorination of a saturated carbon | -128
- CCC=NCSC + [H][H] ⇌ CCCNCSC: hydrogenation of the C=N bond | -87
- CCC=NCSC + OO ⇌ CCC=NCS(C)=O + O: oxidation of the sulfur atom with hydrogen peroxide | -224